**Computed tautomeric equilibria (gas phase, 298.15 K, from a machine-learned potential, ±0.013 eV)**

tautomer A	tautomer B	ΔH (A to B) (eV)	ΔG (A to B) (eV)
O=CC1C=CC1	OC=C1C=CC1	0.335	0.345